## Computed heats of reaction (gas phase, 298.15 K, from a machine-learned potential, ±0.6 kcal/mol)

reaction,type,heat of reaction (kcal/mol)
N#CCc1cc[nH]n1 + ClCl (chlorine) → N#CCc1cc(Cl)[nH]n1 + Cl (hydrogen chloride),chlorination of the aromatic ring,-25.7
N#CCc1cc[nH]n1 + ClCl (chlorine) → N#CC(Cl)c1cc[nH]n1 + Cl (hydrogen chloride),chlorination of a saturated carbon,-22.6